## Reaction thermochemistry, computed (gas phase, 298.15 K, from a machine-learned potential, ±0.03 eV)

{"reaction": "NCc1cnnc(O)c1 + ClCl → NC(Cl)c1cnnc(O)c1 + Cl", "type": "chlorination of a saturated carbon", "heat_of_reaction_ev": -1.412, "delta_g_ev": -1.365}
{"reaction": "NC[SiH3] + ClCl → NC([SiH3])Cl + Cl", "type": "chlorination of a saturated carbon", "heat_of_reaction_ev": -1.488, "delta_g_ev": -1.465}
{"reaction": "N=CC=O + NO → N=CC=NO + O", "type": "oxime formation", "heat_of_reaction_ev": -0.647, "delta_g_ev": -0.583}
{"reaction": "SN1C=CC=CC1 + Cl → SN1C=CCC(Cl)C1", "type": "addition of hydrogen chloride to the C=C bond", "heat_of_reaction_ev": -0.586, "delta_g_ev": -0.115}
{"reaction": "CCn1cnnc1 + O[N+](=O)[O-] → CCn1cnnc1[N+](=O)[O-] + O", "type": "nitration of the aromatic ring with nitric acid", "heat_of_reaction_ev": -0.956, "delta_g_ev": -0.870}
{"reaction": "NCCCC(N)=O + ClCl → NCC(Cl)CC(N)=O + Cl", "type": "chlorination of a saturated carbon", "heat_of_reaction_ev": -1.361, "delta_g_ev": -1.335}
{"reaction": "COc1c[nH]c(S)n1 + O[N+](=O)[O-] → COc1nc(S)[nH]c1[N+](=O)[O-] + O", "type": "nitration of the aromatic ring with nitric acid", "heat_of_reaction_ev": -1.256, "delta_g_ev": -1.193}
{"reaction": "C=Cc1coc(S)n1 + C=CC=C → Sc1nc(C2CC=CCC2)co1", "type": "Diels-Alder reaction with 1,3-butadiene", "heat_of_reaction_ev": -1.631, "delta_g_ev": -1.006}